Geometry (calculated, isolated molecules, Å, at the energy minimum):

23
C13H9N
H 1.38 -0.15 1.54
C 0.24 -0.66 -0.20
C -0.04 0.74 -0.59
C 0.80 -3.32 0.48
C 1.28 -2.28 1.26
C -0.75 3.00 -0.19
H -1.39 0.99 3.82
C 1.00 -0.96 0.93
H -0.34 -3.83 -1.27
C -0.84 1.41 1.66
N -0.03 2.37 -2.39
C -0.23 -1.71 -0.99
C -0.49 3.27 -1.52
H 1.87 -2.49 2.14
C 0.19 1.14 -1.91
H -1.13 3.76 0.47
H 1.01 -4.34 0.74
H 0.58 0.42 -2.62
C -1.14 1.19 2.81
H -0.66 4.27 -1.92
H -0.83 -1.49 -1.87
C 0.04 -3.03 -0.66
C -0.53 1.71 0.29

Structure: C#Cc1ccncc1-c1ccccc1

23
C7H13NO2
O 0.24 2.45 2.05
H -0.93 -3.76 1.00
H 1.57 3.08 -2.97
H -1.89 -0.09 0.65
H -1.21 -2.61 2.39
C -0.86 -0.28 0.99
N -0.44 2.10 1.11
H 1.13 -1.75 2.15
C -0.69 -2.81 1.46
H 1.08 0.67 0.79
C -0.41 -1.65 0.56
H -0.87 -0.23 2.08
C 0.80 2.34 -2.75
H -0.18 2.77 -2.98
H 1.43 -2.90 0.77
H 0.96 1.46 -3.38
H -0.44 -1.85 -0.50
C 0.72 -2.30 1.32
H 0.15 0.10 -1.54
C -0.05 1.04 -1.02
O 0.90 2.01 -1.38
C 0.05 0.84 0.48
H -1.06 1.37 -1.27

Structure: COC[C@H](CC1CC1)N=O

21
C7H9FO4
H 3.16 0.06 -0.16
O 0.89 0.86 0.92
H -1.37 1.17 1.34
C -1.63 1.44 0.32
H 3.15 -2.94 1.49
H -3.56 0.37 1.85
H 0.68 -0.88 -1.71
C -3.88 0.60 0.85
H -3.34 1.36 -1.05
F -1.40 2.78 0.17
C 2.58 -0.69 -0.69
C 0.48 0.55 -0.16
C 2.30 -1.82 0.26
H 1.51 0.64 -2.00
C 1.29 -0.12 -1.24
O 3.42 -2.22 0.90
H -4.90 0.37 0.58
O 1.23 -2.34 0.44
O -0.79 0.76 -0.59
H 3.21 -1.08 -1.49
C -3.04 1.13 -0.03

Structure: C=C[C@H](F)OC(=O)CCC(=O)O

27
C11H11NO2S2
H -2.41 2.57 -0.22
C -3.67 0.98 0.45
H -0.07 2.50 -0.43
H 3.56 -2.77 0.10
O -5.98 -0.25 1.16
H 1.31 -0.21 -0.04
S 5.24 1.13 -1.85
H 3.20 0.04 -2.26
C -1.26 0.80 0.21
C -1.33 -0.52 0.65
C -3.70 -0.34 0.87
H 2.86 -2.22 -1.51
C 3.40 -1.98 -0.61
N -4.98 -0.95 1.22
O -4.98 -2.12 1.56
S 2.66 1.71 -0.61
H 4.41 -0.51 0.52
H -2.61 -2.12 1.32
H 5.64 1.47 -0.62
C 3.67 0.38 -1.33
H -4.59 1.54 0.38
C 1.19 0.84 -0.25
H -0.43 -1.11 0.76
C -2.45 1.54 0.12
C -2.54 -1.10 0.98
C -0.01 1.45 -0.18
C 3.87 -0.75 -0.39

Structure: C=C[C@H](S)S/C=C/c1ccc([N+](=O)[O-])cc1